## Tautomeric equilibria (calculated, isolated molecules, 298.15 K, ±0.3 to 1 kcal/mol)

| tautomer A | tautomer B | ΔH (A to B) (kcal/mol) | ΔG (A to B) (kcal/mol) |
| --- | --- | --- | --- |
| C=C(O)OC=CON=O | CC(=O)OC=CON=O | -26.3 | -26.8 |
| C=C(O)C(C)(C)CCc1ccccc1 | CC(=O)C(C)(C)CCc1ccccc1 | -11.1 | -11.0 |
| C#CN1CC(C(F)(F)F)C=C1O | C#CN1CC(C(F)(F)F)CC1=O | -22.1 | -22.1 |
| COC(=O)OC(=O)C1(C=C(O)c2nnsn2)NCNC1C(=N)O | COC(=O)OC(=O)C1(CC(=O)c2nnsn2)NCNC1C(N)=O | -19.1 | -19.2 |
| COC(=O)OC(=O)C1(C=C(O)c2nnsn2)NCNC1=C(N)O | COC(=O)OC(=O)C1(CC(=O)c2nnsn2)NCNC1C(N)=O | -25.6 | -25.4 |
| COC(=O)OC(=O)C1(CC(=O)c2nnsn2)NCNC1C(=N)O | COC(=O)OC(=O)C1(CC(=O)c2nnsn2)NCNC1C(N)=O | -13.9 | -13.6 |
| COC(=O)OC(=O)C1(C=C(O)c2nnsn2)NCNC1C(N)=O | COC(=O)OC(=O)C1(CC(=O)c2nnsn2)NCNC1C(N)=O | -7.9 | -7.4 |
| C=C(O)OC(C)Cc1ccc(N)cc1 | CC(=O)OC(C)Cc1ccc(N)cc1 | -26.5 | -27.2 |
| C=CCC(=N)O | C=CCC(N)=O | -10.2 | -10.6 |
| C=CC=C(N)O | C=CCC(N)=O | -17.4 | -17.6 |
| O=c1cc[nH]cn1 | Oc1ccncn1 | -8.4 | -7.9 |
| O=c1ccnc[nH]1 | Oc1ccncn1 | 0.5 | 0.6 |
| C=C(O)C=C(O)C(=O)c1ccc(C#N)cc1 | CC(=O)CC(=O)C(=O)c1ccc(C#N)cc1 | -10.2 | -11.6 |
| C=C(O)CC(=O)C(=O)c1ccc(C#N)cc1 | CC(=O)CC(=O)C(=O)c1ccc(C#N)cc1 | -12.5 | -13.0 |
| CC(O)=CC(=O)C(=O)c1ccc(C#N)cc1 | CC(=O)CC(=O)C(=O)c1ccc(C#N)cc1 | 2.7 | 1.5 |
| CC(=O)C=C(O)C(=O)c1ccc(C#N)cc1 | CC(=O)CC(=O)C(=O)c1ccc(C#N)cc1 | 2.3 | 1.3 |
| OC(O)=c1ncc(=Cc2ccccc2)cn1 | O=C(O)c1ncc(Cc2ccccc2)cn1 | -25.0 | -25.5 |
| CCC=C(O)C(O)=CC(F)F | C=CCC(O)C(=O)CC(F)F | -5.8 | -5.7 |
| CCCC(=O)C(=O)CC(F)F | C=CCC(O)C(=O)CC(F)F | 10.4 | 11.3 |
| CC=CC(O)C(=O)CC(F)F | C=CCC(O)C(=O)CC(F)F | 1.1 | 1.7 |
| CCCC(=O)C(O)=CC(F)F | C=CCC(O)C(=O)CC(F)F | 7.5 | 8.0 |
| Cn1nnc(=S)[nH]1 | Cn1nnc(S)n1 | -23.5 | -23.9 |
| N#CCc1ccc(C=C(O)O)s1 | N#CCc1ccc(CC(=O)O)s1 | -19.6 | -19.8 |